Bond dissociation enthalpy by substituent, computed (gas phase, 298.15 K, ±0.6 kcal/mol):

substituent: molecule | product | bond dissociation enthalpy (kcal/mol)
- vinyl: C=CCC(=O)c1cccc(NC(C)=O)c1 | [CH2]C=C + CC(=O)Nc1cccc([C]=O)c1 | 69.5
- ethynyl: C#CCC(=O)c1cccc(NC(C)=O)c1 | C#C[CH2] + CC(=O)Nc1cccc([C]=O)c1 | 71.8
- cyano: CC(=O)Nc1cccc(C(=O)CC#N)c1 | CC(=O)Nc1cccc([C]=O)c1 + [CH2]C#N | 74.8
- dimethylamino: CC(=O)Nc1cccc(C(=O)CN(C)C)c1 | CC(=O)Nc1cccc([C]=O)c1 + [CH2]N(C)C | 75.0
- formyl: CC(=O)Nc1cccc(C(=O)CC=O)c1 | CC(=O)Nc1cccc([C]=O)c1 + [CH2]C=O | 76.0
- methylthio: CSCC(=O)c1cccc(NC(C)=O)c1 | [CH2]SC + CC(=O)Nc1cccc([C]=O)c1 | 76.9
- mercapto: CC(=O)Nc1cccc(C(=O)CS)c1 | CC(=O)Nc1cccc([C]=O)c1 + [CH2]S | 77.3
- amino: CC(=O)Nc1cccc(C(=O)CN)c1 | CC(=O)Nc1cccc([C]=O)c1 + [CH2]N | 77.9
- acetyl: CC(=O)CC(=O)c1cccc(NC(C)=O)c1 | [CH2]C(C)=O + CC(=O)Nc1cccc([C]=O)c1 | 78.5
- methoxy: COCC(=O)c1cccc(NC(C)=O)c1 | [CH2]OC + CC(=O)Nc1cccc([C]=O)c1 | 78.7
- carboxy: CC(=O)Nc1cccc(C(=O)CC(=O)O)c1 | CC(=O)Nc1cccc([C]=O)c1 + [CH2]C(=O)O | 79.0
- methoxycarbonyl: COC(=O)CC(=O)c1cccc(NC(C)=O)c1 | [CH2]C(=O)OC + CC(=O)Nc1cccc([C]=O)c1 | 79.2
- chloro: CC(=O)Nc1cccc(C(=O)CCl)c1 | CC(=O)Nc1cccc([C]=O)c1 + [CH2]Cl | 79.8
- acetamido: CC(=O)NCC(=O)c1cccc(NC(C)=O)c1 | [CH2]NC(C)=O + CC(=O)Nc1cccc([C]=O)c1 | 79.8
- nitro: CC(=O)Nc1cccc(C(=O)C[N+](=O)[O-])c1 | CC(=O)Nc1cccc([C]=O)c1 + [CH2][N+](=O)[O-] | 80.8
- cyclopropyl: CC(=O)Nc1cccc(C(=O)CC2CC2)c1 | CC(=O)Nc1cccc([C]=O)c1 + [CH2]C1CC1 | 81.6
- bromo: CC(=O)Nc1cccc(C(=O)CBr)c1 | CC(=O)Nc1cccc([C]=O)c1 + [CH2]Br | 81.7
- fluoro: CC(=O)Nc1cccc(C(=O)CF)c1 | CC(=O)Nc1cccc([C]=O)c1 + [CH2]F | 81.9
- carbamoyl: CC(=O)Nc1cccc(C(=O)CC(N)=O)c1 | CC(=O)Nc1cccc([C]=O)c1 + [CH2]C(N)=O | 82.2
- acetoxy: CC(=O)Nc1cccc(C(=O)COC(C)=O)c1 | CC(=O)Nc1cccc([C]=O)c1 + [CH2]OC(C)=O | 82.4
- hydroxy: CC(=O)Nc1cccc(C(=O)CO)c1 | CC(=O)Nc1cccc([C]=O)c1 + [CH2]O | 83.4
- trifluoromethyl: CC(=O)Nc1cccc(C(=O)CC(F)(F)F)c1 | CC(=O)Nc1cccc([C]=O)c1 + [CH2]C(F)(F)F | 83.9
- tert-butyl: CC(=O)Nc1cccc(C(=O)CC(C)(C)C)c1 | CC(=O)Nc1cccc([C]=O)c1 + [CH2]C(C)(C)C | 84.0
- methyl: CCC(=O)c1cccc(NC(C)=O)c1 | [CH2]C + CC(=O)Nc1cccc([C]=O)c1 | 84.6
- ethyl: CCCC(=O)c1cccc(NC(C)=O)c1 | [CH2]CC + CC(=O)Nc1cccc([C]=O)c1 | 84.8
- isopropyl: CC(=O)Nc1cccc(C(=O)CC(C)C)c1 | CC(=O)Nc1cccc([C]=O)c1 + [CH2]C(C)C | 85.0
- H: CC(=O)Nc1cccc(C(C)=O)c1 | CC(=O)Nc1cccc([C]=O)c1 + [CH3] | 85.5
- methylsulfonyl: CC(=O)Nc1cccc(C(=O)CS(C)(=O)=O)c1 | CC(=O)Nc1cccc([C]=O)c1 + [CH2]S(C)(=O)=O | 86.0
- aminomethyl: CC(=O)Nc1cccc(C(=O)CCN)c1 | CC(=O)Nc1cccc([C]=O)c1 + [CH2]CN | 86.4
- hydroxymethyl: CC(=O)Nc1cccc(C(=O)CCO)c1 | CC(=O)Nc1cccc([C]=O)c1 + [CH2]CO | 87.3